**Enthalpies of isomers, calculated (isolated molecules, 298.15 K)**

**C10H14O (±0.5 kcal/mol)**

isomer: ΔH relative to the lowest isomer listed (kcal/mol)
- C(=C/[C@H]1C[C@@H]1[C@H]1CO1)/C1CC1: 46.0
- O=C[C@H]1CCC=C1C1CCC1: 0.0

**C11H8FN (±0.2 kcal/mol)**

- C=C(F)/C=C/c1ccc(C#N)cc1: 0.0
- C=C(F)/C=C\c1ccc(C#N)cc1: 4.9